**Computed tautomers (gas phase, 298.15 K, from a machine-learned potential, ±0.02 eV)**

tautomer A: tautomer B | ΔH (A to B) (eV) | ΔG (A to B) (eV)
- C[Si](C)(C)NC(=C(O)O)C(F)F: C[Si](C)(C)NC(C(=O)O)C(F)F | -0.813 | -0.797